# Geometry, calculated (gas phase, Å, at the energy minimum)

## C[S@@](=O)/C=C\CC(C)(C)C, C8H16OS

26
C[S@@](=O)/C=C\CC(C)(C)C C8H16OS
C 1.815 0.941 -1.482
H 2.757 1.242 -1.020
H 1.890 -0.111 -1.757
H -0.847 1.287 -2.104
H 1.763 0.864 1.264
C -0.655 0.722 -1.192
H 1.693 1.516 -2.400
C 1.010 -1.021 0.686
H 0.390 3.251 -1.166
H -1.503 0.865 -0.519
H 0.326 -3.011 0.974
H -0.601 -0.335 -1.455
C 0.126 -1.948 1.062
O -1.477 -2.477 3.057
C 0.641 1.193 -0.538
C -2.453 -2.345 0.620
C 0.856 0.463 0.803
H -0.291 2.900 0.426
H 1.935 -1.379 0.247
H 0.022 0.699 1.465
H -2.137 -3.377 0.482
H -2.376 -1.781 -0.308
H -3.471 -2.314 1.002
S -1.411 -1.587 1.873
C 0.543 2.688 -0.244
H 1.458 3.053 0.226

Rotational constants (GHz): 2.238, 0.556, 0.536

## C=C(C#N)[C@@H]1CN(C)[C@@H](OCC)C[C@H]1OC, C12H20N2O2

36
C=C(C#N)[C@@H]1CN(C)[C@@H](OCC)C[C@H]1OC C12H20N2O2
H 0.581 -0.555 -1.433
H -3.504 -0.823 0.199
N 1.610 0.070 0.295
H 1.240 -2.533 -2.296
C 2.919 0.024 -0.341
H 3.310 -0.987 -0.300
H 3.596 0.688 0.194
C -3.567 0.252 0.382
H 2.519 -4.266 -1.019
O 1.215 -2.128 -0.276
C 0.681 -0.827 -0.361
H -0.530 3.367 3.046
H -0.101 1.261 2.033
C 1.436 -4.328 -1.114
O -2.441 0.738 1.080
C -0.677 -0.771 0.321
C 1.109 1.436 0.270
C -0.701 2.999 0.987
H -1.126 4.791 2.017
H -0.237 -3.019 -1.455
H -1.359 -1.448 -0.195
H -1.420 0.983 -0.687
H 1.848 2.074 0.756
H -3.685 0.770 -0.575
H 1.197 -4.997 -1.939
C 0.853 -2.959 -1.364
C -0.789 3.767 2.077
C -1.240 0.640 0.343
C -1.069 3.545 -0.292
H 2.876 0.348 -1.393
N -1.361 3.937 -1.343
H 1.034 -4.748 -0.195
H 0.997 1.803 -0.766
C -0.228 1.570 0.994
H -4.434 0.451 1.005
H -0.550 -1.124 1.345

Rotational constants (GHz): 0.838, 0.313, 0.263

## C=C(C#N)[C@@H]1CN(C)[C@H](OCC)C[C@H]1OC, C12H20N2O2

36
C=C(C#N)[C@@H]1CN(C)[C@H](OCC)C[C@H]1OC C12H20N2O2
C 1.124 -0.583 0.215
H -1.726 -2.070 -0.987
H 1.591 -3.882 -2.806
H -1.503 0.645 2.096
H 1.186 0.228 -0.522
H 0.276 -2.534 0.347
N -1.724 -0.731 0.593
C 3.393 -0.065 0.579
C 0.439 -0.066 1.471
C -1.121 -1.234 -0.634
C -0.903 3.815 -0.103
C 0.305 -1.719 -0.379
H -3.272 0.361 -0.384
C 1.263 -1.281 -2.653
C 1.159 -3.545 -1.876
H -3.550 -0.035 1.322
H -1.696 2.851 1.657
H -1.116 -0.471 -1.426
H -1.839 3.784 -0.656
O 2.420 -1.082 0.478
H 0.064 2.770 1.508
C 0.925 -2.250 -1.644
C -3.126 -0.402 0.387
H 0.989 0.780 1.883
O -1.002 1.482 0.285
H 3.212 0.591 1.434
H 3.420 0.539 -0.332
C -0.992 0.359 1.171
H 4.353 -0.556 0.713
H 0.923 -4.282 -1.122
H -3.665 -1.303 0.097
H -0.808 4.793 0.367
N 1.531 -0.467 -3.433
H 0.427 -0.857 2.221
C -0.873 2.727 0.942
H -0.083 3.686 -0.807

Rotational constants (GHz): 0.667, 0.382, 0.338

## CC(=O)O[C@@H]1CC[C@H](S)C1, C7H12O2S

22
CC(=O)O[C@@H]1CC[C@H](S)C1 C7H12O2S
H -1.498 -0.385 0.185
H -0.101 1.834 -0.986
H 1.715 -0.434 -1.946
O 0.697 0.032 1.136
C 0.317 -0.675 2.215
O -0.071 -1.814 2.159
H 0.167 -0.462 4.321
H 1.087 -1.644 0.014
C 1.313 0.204 -1.156
C 0.615 -0.674 -0.121
H 1.465 0.502 3.569
H -1.146 -1.825 -0.753
H -0.744 -0.568 -2.736
H -2.428 1.338 -3.209
H -0.207 1.013 3.397
C -0.939 0.059 -1.865
H 0.440 1.571 -2.649
S -2.606 0.746 -2.023
C 0.190 1.074 -1.713
C -0.847 -0.793 -0.589
C 0.443 0.143 3.465
H 2.138 0.759 -0.715

Rotational constants (GHz): 2.056, 0.613, 0.553

## CNc1ccc(S(=O)(=O)N[C@@]23CCNCC[C@@H]2CC[C@@H]3CO)[nH]1, C15H26N4O3S

49
CNc1ccc(S(=O)(=O)N[C@@]23CCNCC[C@@H]2CC[C@@H]3CO)[nH]1 C15H26N4O3S
H 1.890 -0.922 -0.818
C 1.179 2.108 -0.344
H 3.350 -1.581 0.759
H -0.227 3.419 0.523
H -2.381 0.108 0.919
C -1.838 4.950 -0.784
C -2.048 -2.009 0.727
H 0.838 -3.409 3.442
N 0.107 2.984 -0.319
C -2.196 -0.622 0.125
H 0.138 -3.806 0.506
C -0.780 -0.928 -1.936
C 2.492 -2.246 0.775
H -2.088 -2.766 -0.061
C -0.829 -0.377 -0.514
H 0.584 2.679 -3.533
S 1.670 1.319 1.107
H -1.121 -1.962 -1.984
H -3.002 -0.530 -0.600
C -0.654 -2.001 1.362
H -2.318 4.283 -0.067
H 2.275 1.202 -1.995
C -0.235 3.310 -1.595
H 1.608 -4.472 2.280
H -1.133 4.692 -2.722
O 2.956 0.768 0.850
H -2.606 5.604 -1.184
H 2.815 -3.202 0.356
N 2.152 -2.469 2.166
H -1.097 5.560 -0.258
N 0.637 0.083 1.446
H -0.867 -4.056 1.909
N -1.276 4.174 -1.872
O -1.651 -0.193 -2.783
C 1.404 -1.646 -0.163
H -0.739 -1.576 2.369
C 1.496 1.864 -1.658
O 1.433 2.245 2.175
H -0.131 0.460 1.987
H 1.866 -1.592 2.580
C 0.602 2.616 -2.459
H -1.314 0.709 -2.814
H 1.007 -2.424 -0.816
C 0.197 -0.986 0.505
C -0.088 -3.408 1.499
H -2.822 -2.259 1.452
H -0.638 0.689 -0.614
H 0.239 -0.892 -2.326
C 1.146 -3.489 2.398

Rotational constants (GHz): 0.394, 0.196, 0.162

## CNc1ccc(S(=O)(=O)N[C@@]23CCNCC[C@H]2CC[C@@H]3CO)[nH]1, C15H26N4O3S

49
CNc1ccc(S(=O)(=O)N[C@@]23CCNCC[C@H]2CC[C@@H]3CO)[nH]1 C15H26N4O3S
C -0.738 -2.022 -1.611
H 0.507 3.714 2.953
O 1.515 -3.236 0.301
H 0.705 -2.481 2.053
H -1.659 1.303 4.786
H 2.500 -1.023 1.202
C 1.801 -0.347 0.711
H 2.690 -0.574 -3.416
H -1.527 -2.287 -0.908
C -0.215 2.694 1.098
C -0.166 3.023 2.478
H 0.279 2.838 5.354
C 0.124 -0.900 -1.020
C 0.720 -1.154 -4.054
H 2.093 1.085 -0.897
H -2.382 -1.191 -2.723
O -2.449 1.872 -1.340
N -0.669 -0.775 -3.790
H -0.644 0.583 -2.241
C -1.138 2.269 3.112
C -1.200 1.753 0.940
S -1.826 0.938 -0.455
H 0.407 3.082 0.311
H 1.572 -4.107 0.696
H -1.169 -0.646 -4.657
H -0.099 -2.897 -1.726
C -0.788 3.081 5.343
C 0.494 -2.507 0.979
H 3.394 -0.098 -0.784
H -0.475 -2.989 0.837
O -2.603 -0.147 0.083
H 0.962 -0.869 -5.078
H -0.900 4.121 5.045
N -0.498 0.430 -1.240
H -0.336 -0.608 1.083
H -1.188 2.969 6.347
C 1.654 -0.418 -3.102
H -2.551 0.898 2.313
H 0.867 -2.239 -3.979
N -1.556 2.244 4.438
C 2.318 0.039 -0.682
N -1.759 1.502 2.176
H 1.673 0.527 1.347
H 1.453 0.652 -3.195
C 1.537 -0.847 -1.647
H 1.914 -1.868 -1.557
H -1.663 -2.630 -3.441
C 0.451 -1.070 0.489
C -1.432 -1.685 -2.934

Rotational constants (GHz): 0.421, 0.172, 0.151